Reaction enthalpies from bond strengths (calculated, isolated molecules, 298.15 K, bond dissociation enthalpies in kJ/mol, ±2 kJ/mol)

C=C=CCC(=C)C + ClCl -> C=C=CCl + C=C(C)CCl; broken C-C in C=C=CCC(=C)C 278.2, Cl-Cl in ClCl 242.0; formed C-Cl in C=C=CCl 296.7, C-Cl in C=C(C)CCl 298.4; ΔH 520.2 - 595.1 = -74.9 kJ/mol

CC(=O)C=CC(F)F + ClCl -> CC(=O)Cl + FC(F)C=CCl; broken C-C in CC(=O)C=CC(F)F 398.8, Cl-Cl in ClCl 242.0; formed C-Cl in CC(=O)Cl 352.4, C-Cl in FC(F)C=CCl 395.1; ΔH 640.8 - 747.5 = -106.7 kJ/mol

CC(=O)C1CCCCC1C(C)=O + [H][H] -> C + CC(=O)C1CCCCC1C=O; broken C-C in CC(=O)C1CCCCC1C(C)=O 357.7, H-H in [H][H] 435.4; formed C-H in C 438.0, C-H in CC(=O)C1CCCCC1C=O 377.1; ΔH 793.1 - 815.1 = -22.0 kJ/mol